# Conformers, calculated (isolated molecules, atoms numbered as in the SMILES, hydrogens last, ±0.004 eV)

## O=C(OCN[C@H]1CC[C@H]2CCO[C@H]2N1)c1nnns1

conformer: shape | relative energy (eV)
- 1: O1-C2-O3-C4 0°; C2-O3-C4-N5 -85°; O3-C4-N5-C6 86°; C4-N5-C6-C7 145°; O1-C2-C15-N16 176°; N5 on C6 axial; C10 on C9 equatorial; O12 on C13 axial; hydrogen bond N5-H···O12 2.20 Å; hydrogen bond N14-H···O1 2.29 Å | 0.000
- 2: O1-C2-O3-C4 0°; C2-O3-C4-N5 179°; O3-C4-N5-C6 -67°; C4-N5-C6-C7 76°; O1-C2-C15-N16 -178° | 0.106
- 3: O1-C2-O3-C4 -4°; C2-O3-C4-N5 -72°; O3-C4-N5-C6 -58°; C4-N5-C6-C7 84°; O1-C2-C15-N16 170° | 0.176
- 4: O1-C2-O3-C4 -2°; C2-O3-C4-N5 172°; O3-C4-N5-C6 -149°; C4-N5-C6-C7 171°; O1-C2-C15-N16 177°; N5 on C6 axial; C10 on C9 equatorial; O12 on C13 axial; hydrogen bond N5-H···O12 2.29 Å | 0.188
- 5: O1-C2-O3-C4 0°; C2-O3-C4-N5 -69°; O3-C4-N5-C6 -62°; C4-N5-C6-C7 171°; O1-C2-C15-N16 2° | 0.258

## O=C(OCN[C@H]1CC[C@H]2CCO[C@@H]2N1)c1nnns1

- 1: O1-C2-O3-C4 -19°; C2-O3-C4-N5 -92°; O3-C4-N5-C6 67°; C4-N5-C6-C7 166°; O1-C2-C15-N16 -4°; N5 on C6 axial; C10 on C9 equatorial; O12 on C13 equatorial | 0.000
- 2: O1-C2-O3-C4 1°; C2-O3-C4-N5 74°; O3-C4-N5-C6 57°; C4-N5-C6-C7 65°; O1-C2-C15-N16 1°; N5 on C6 axial; C10 on C9 equatorial; O12 on C13 equatorial | 0.071
- 3: O1-C2-O3-C4 -2°; C2-O3-C4-N5 -172°; O3-C4-N5-C6 58°; C4-N5-C6-C7 64°; O1-C2-C15-N16 0°; N5 on C6 axial; C10 on C9 equatorial; O12 on C13 equatorial | 0.110
- 4: O1-C2-O3-C4 -8°; C2-O3-C4-N5 -74°; O3-C4-N5-C6 -98°; C4-N5-C6-C7 66°; O1-C2-C15-N16 -7°; N5 on C6 axial; C10 on C9 equatorial; O12 on C13 equatorial | 0.157

## O=C(OCN[C@H]1CC[C@@H]2CCO[C@@H]2N1)c1nnns1

- 1: O1-C2-O3-C4 -4°; C2-O3-C4-N5 -70°; O3-C4-N5-C6 -65°; C4-N5-C6-C7 81°; O1-C2-C15-N16 173°; N5 on C6 equatorial; C10 on C9 equatorial; O12 on C13 axial | 0.000
- 2: O1-C2-O3-C4 -4°; C2-O3-C4-N5 -71°; O3-C4-N5-C6 -64°; C4-N5-C6-C7 84°; O1-C2-C15-N16 169°; N5 on C6 equatorial; C10 on C9 equatorial; O12 on C13 axial | 0.001
- 3: O1-C2-O3-C4 0°; C2-O3-C4-N5 177°; O3-C4-N5-C6 77°; C4-N5-C6-C7 -51°; O1-C2-C15-N16 177°; N5 on C6 equatorial; C10 on C9 equatorial; O12 on C13 axial | 0.095
- 4: O1-C2-O3-C4 5°; C2-O3-C4-N5 74°; O3-C4-N5-C6 -120°; C4-N5-C6-C7 157°; O1-C2-C15-N16 -178°; N5 on C6 equatorial; C10 on C9 equatorial; O12 on C13 axial | 0.160

## CC(C)/C=C/C=N\c1ccc(Cl)cc1

- 1: C1-C2-C4-C5 124°; C4-C5-C6-N7 -179°; C6-N7-C8-C9 -114° | 0.000
- 2: C1-C2-C4-C5 -119°; C4-C5-C6-N7 -180°; C6-N7-C8-C9 -92° | 0.002
- 3: C1-C2-C4-C5 1°; C4-C5-C6-N7 179°; C6-N7-C8-C9 -104° | 0.002
- 4: C1-C2-C4-C5 3°; C4-C5-C6-N7 -178°; C6-N7-C8-C9 -91° | 0.004

## CC(C)/C=C\C=N/c1ccc(Cl)cc1

- 1: C1-C2-C4-C5 -121°; C4-C5-C6-N7 -174°; C6-N7-C8-C9 -121° | 0.000
- 2: C1-C2-C4-C5 120°; C4-C5-C6-N7 -180°; C6-N7-C8-C9 92° | 0.005
- 3: C1-C2-C4-C5 121°; C4-C5-C6-N7 -58°; C6-N7-C8-C9 131° | 0.086
- 4: C1-C2-C4-C5 -64°; C4-C5-C6-N7 -180°; C6-N7-C8-C9 -92° | 0.144

## CC(C)/C=C\C=N\c1ccc(Cl)cc1

- 1: C1-C2-C4-C5 -119°; C4-C5-C6-N7 180°; C6-N7-C8-C9 -91° | 0.000
- 2: C1-C2-C4-C5 -147°; C4-C5-C6-N7 -14°; C6-N7-C8-C9 -138° | 0.029
- 3: C1-C2-C4-C5 63°; C4-C5-C6-N7 180°; C6-N7-C8-C9 -43° | 0.066